Geometry, computed (isolated molecules, Å, at the energy minimum)

O=C(O[C@@H]1CN[C@@H]2SCCC[C@@H]21)c1ccccn1, C13H16N2O2S

34
O=C(O[C@@H]1CN[C@@H]2SCCC[C@@H]21)c1ccccn1
H -0.673 3.780 -3.254
C 0.575 -1.454 0.910
C -0.762 -1.397 0.178
C -0.781 3.782 -2.177
H -2.531 -2.544 -0.169
H 1.466 -3.368 1.534
C 1.551 -0.345 0.455
C -1.479 4.804 -1.541
H 2.010 -1.160 -1.477
C -1.596 4.768 -0.159
H 3.207 -2.993 -0.301
C -0.333 2.745 -0.204
H -1.917 5.603 -2.121
N -0.212 2.764 -1.533
O 0.928 0.748 -0.231
H -2.132 5.542 0.372
H -0.585 -1.337 -0.895
H 3.436 -0.516 -0.627
H -2.024 -2.526 1.507
N 2.693 -2.296 0.218
C 0.292 1.613 0.555
H 0.394 -1.365 1.981
H -0.723 -4.408 1.262
C -1.658 -2.596 0.481
H -1.289 -0.488 0.468
C -1.011 3.714 0.529
C 1.384 -2.755 0.636
H -1.591 -4.662 -0.241
H 2.095 0.048 1.311
H -1.064 3.623 1.603
O 0.208 1.509 1.756
S 0.588 -3.826 -0.622
C 2.495 -1.046 -0.501
C -0.961 -3.958 0.298

Rotational constants (GHz): 0.883, 0.192, 0.183

O=C(O[C@@H]1CN[C@H]2SCCC[C@@H]12)c1ccccn1, C13H16N2O2S

34
O=C(O[C@@H]1CN[C@H]2SCCC[C@@H]12)c1ccccn1
C -0.281 0.849 0.547
H -0.797 1.665 -2.493
O -0.332 -0.587 0.418
H 2.819 4.284 0.399
H 0.897 0.164 -1.748
C -1.417 -5.354 0.501
C 2.395 3.513 -1.554
H -0.506 1.115 1.578
C -1.228 1.513 -0.460
H -1.688 2.400 -0.023
C -0.469 -4.534 -0.103
C 1.105 1.268 0.080
H -3.109 -2.870 2.056
H -2.028 0.821 -0.726
H 1.861 0.552 0.399
C -2.379 -3.391 1.455
N -0.376 1.885 -1.603
C -1.383 -1.174 0.986
C -1.384 -2.663 0.810
H 0.302 -4.959 -0.732
C -2.391 -4.769 1.297
C 2.630 3.314 -0.065
H 0.559 3.315 0.465
H 3.521 2.700 0.081
S 2.233 1.938 -2.422
H 1.495 4.103 -1.727
H 3.236 4.018 -2.026
N -0.439 -3.210 0.041
H 1.595 2.593 1.685
C 0.912 1.214 -1.437
H -3.145 -5.372 1.783
O -2.252 -0.586 1.586
C 1.426 2.666 0.608
H -1.386 -6.422 0.345

Rotational constants (GHz): 0.979, 0.178, 0.164

O=C(O[C@@H]1CNCC[C@@H]1F)c1ccc2ncccc2n1, C14H14FN3O2

34
O=C(O[C@@H]1CNCC[C@@H]1F)c1ccc2ncccc2n1
C 3.107 -0.400 -2.685
C 2.844 -0.801 -1.355
H -5.530 1.670 1.325
H 2.397 0.247 -3.181
C 0.261 -0.278 1.186
H -3.971 0.468 2.591
H 6.027 -2.056 -3.033
H -1.557 2.762 0.063
N 4.915 -2.091 -1.326
N -4.088 0.200 1.622
C -2.821 -0.282 1.090
C 3.781 -1.646 -0.716
O 0.063 -0.478 2.361
H 4.226 -2.682 1.116
H 2.122 -1.843 2.238
C 2.379 -1.586 1.222
C 5.121 -1.696 -2.562
N 1.710 -0.361 -0.749
H -1.555 1.210 1.986
H 4.497 -0.573 -4.301
H -4.017 3.248 0.036
C -1.787 0.833 0.987
C 3.518 -2.037 0.615
C -3.622 2.478 0.701
C -4.612 1.323 0.852
O -0.575 0.367 0.375
H -2.993 -0.689 0.092
H -3.436 2.941 1.673
F -2.531 1.508 -1.152
H -4.878 0.948 -0.137
C 1.503 -0.750 0.488
H -2.439 -1.078 1.725
C -2.306 1.974 0.142
C 4.249 -0.849 -3.287

Rotational constants (GHz): 0.920, 0.152, 0.135

O=C(O[C@@H]1CNCC[C@H]1F)c1ccc2ncccc2n1, C14H14FN3O2

34
O=C(O[C@@H]1CNCC[C@H]1F)c1ccc2ncccc2n1
H 3.712 2.688 1.708
H 4.288 0.547 2.828
H -4.745 -1.370 -1.452
C -3.045 -0.656 -0.346
O -1.617 0.540 1.748
O 0.343 0.185 0.701
C 1.057 2.305 1.634
H 3.790 2.945 3.442
H 0.039 2.688 1.677
C 1.027 0.786 1.811
C -0.713 -1.928 -3.533
C -1.495 -1.487 -2.441
C 3.230 2.439 2.657
C -2.896 -1.670 -2.508
C -0.983 0.126 0.807
N -3.518 -2.246 -3.575
H -0.796 -2.861 -5.456
H 0.358 -1.796 -3.490
H -3.265 -3.097 -5.408
N -0.875 -0.910 -1.378
N 1.879 2.984 2.619
H 0.514 0.517 2.735
H 1.451 2.915 3.533
H 1.454 2.524 0.639
C -3.674 -1.233 -1.414
C -2.756 -2.641 -4.568
F 2.377 -1.132 2.105
H 2.862 0.682 3.856
C -1.636 -0.518 -0.382
C 3.266 0.926 2.871
C -1.347 -2.507 -4.597
H 2.867 0.330 0.829
C 2.427 0.227 1.824
H -3.581 -0.302 0.521

Rotational constants (GHz): 0.869, 0.150, 0.138

O=C(OC1CNCNC1)[C@@H]1CCC[C@@H](C(F)F)CC1, C13H22F2N2O2

41
O=C(OC1CNCNC1)[C@@H]1CCC[C@@H](C(F)F)CC1
N 3.935 0.192 2.885
H -3.356 -0.500 -1.474
C 0.534 0.666 0.053
F -3.796 0.395 -3.861
H -1.546 0.449 0.343
H -2.610 -0.511 -5.171
H -0.062 -0.464 -3.020
C -2.051 -2.049 -0.743
H -3.730 -2.093 -2.071
C -2.904 -1.422 -1.840
H 2.156 -0.858 2.644
C -2.137 -1.122 -3.129
C 2.729 -0.091 2.115
H 0.958 1.044 3.899
C 3.611 0.831 4.140
H 2.702 2.535 4.818
H 3.004 -0.486 1.139
C 1.560 1.756 3.314
C -0.816 0.185 -0.423
O 1.478 0.884 -0.666
H -2.635 -2.061 0.180
C -3.102 -0.724 -4.222
H -1.667 -2.044 -3.481
H 3.054 0.096 4.738
H 2.328 1.870 1.309
C -0.719 -1.349 -0.487
N 2.843 2.057 3.937
H -0.305 -1.712 0.456
H -1.845 -3.093 -0.992
H -1.106 0.628 -3.877
C -1.182 0.867 -1.763
H -0.522 1.722 -1.902
F -4.024 -1.699 -4.447
O 0.575 0.774 1.394
H 4.531 1.079 4.665
H 0.984 2.672 3.194
H 0.003 -1.616 -1.260
H -2.195 1.261 -1.705
C -1.056 -0.020 -2.998
C 1.846 1.141 1.959
H 4.534 0.811 2.352

Rotational constants (GHz): 1.282, 0.124, 0.122

O=C(OC1CNCNC1)[C@@H]1CCC[C@H](C(F)F)CC1, C13H22F2N2O2

41
O=C(OC1CNCNC1)[C@@H]1CCC[C@H](C(F)F)CC1
H -2.892 -0.990 -2.886
C 0.063 0.618 -0.787
C -4.367 0.035 -1.939
C 0.856 -0.612 -0.409
H 2.411 0.769 0.095
H -0.880 -1.178 0.716
N -3.453 -0.164 -3.055
H 0.471 -2.258 0.925
H 3.903 -1.495 2.598
H 2.840 -2.227 0.486
C 0.203 -1.202 0.857
C -2.880 1.539 -0.798
C 1.819 -1.109 2.826
H -1.290 2.303 -2.055
H 0.693 0.566 2.002
H -5.042 0.849 -2.213
N -3.762 0.387 -0.661
H 0.723 -1.340 -1.210
H -0.251 -0.616 2.868
C 3.626 0.551 2.376
C -1.868 1.388 -1.927
H -3.228 -0.402 -0.318
C -2.568 0.983 -3.214
H -2.366 1.722 0.144
C 3.164 -1.191 0.619
H 4.200 -1.150 0.285
H -3.168 1.832 -3.551
C 2.338 -0.256 -0.267
F 4.796 0.789 1.719
H -1.834 0.768 -3.989
H 1.903 -0.742 3.850
F 3.888 0.710 3.704
C 3.152 -0.862 2.117
H 1.671 -2.189 2.900
O 0.267 1.731 -0.368
C 0.578 -0.508 2.167
H 2.923 1.332 2.091
H -3.495 2.418 -1.012
H 2.774 -0.242 -1.267
O -0.956 0.309 -1.610
H -4.960 -0.867 -1.809

Rotational constants (GHz): 0.955, 0.155, 0.151